Conformers (calculated, gas phase, atoms numbered as in the SMILES, hydrogens last, ±0.004 eV):

**C[C@H]1[C@H]2C[C@@H]2[C@H](C(F)(F)F)CC[C@H]1N(C)c1ccccc1**

| conformer | shape | relative energy (eV) |
| --- | --- | --- |
| 1 | C5-C6-C7-F8 -58°; C12-C13-N14-C15 45°; C13-N14-C16-C17 14° | 0.000 |
| 2 | C5-C6-C7-F8 63°; C12-C13-N14-C15 36°; C13-N14-C16-C17 -25° | 0.009 |
| 3 | C5-C6-C7-F8 63°; C12-C13-N14-C15 -177°; C13-N14-C16-C17 -54° | 0.101 |
| 4 | C5-C6-C7-F8 -58°; C12-C13-N14-C15 -148°; C13-N14-C16-C17 126° | 0.136 |

**CC(C)(C)c1nc2ccc(S(C)(=O)=O)cc2[nH]1**

| conformer | shape | relative energy (eV) |
| --- | --- | --- |
| 1 | C1-C2-C5-N6 -74°; C9-C10-S11-C12 82° | 0.000 |
| 2 | C1-C2-C5-N6 -143°; C9-C10-S11-C12 -82° | 0.008 |
| 3 | C1-C2-C5-N6 -97°; C9-C10-S11-C12 -83° | 0.008 |
| 4 | C1-C2-C5-N6 1°; C9-C10-S11-C12 -81° | 0.009 |

**CP(C)/C=C\c1cccc([SiH3])c1**

| conformer | shape | relative energy (eV) |
| --- | --- | --- |
| 1 | C1-P2-C4-C5 -57°; C4-C5-C6-C7 150° | 0.000 |
| 2 | C1-P2-C4-C5 -60°; C4-C5-C6-C7 -30° | 0.003 |
| 3 | C1-P2-C4-C5 -158°; C4-C5-C6-C7 -33° | 0.004 |
| 4 | C1-P2-C4-C5 -57°; C4-C5-C6-C7 -33° | 0.005 |
| 5 | C1-P2-C4-C5 157°; C4-C5-C6-C7 34° | 0.006 |